## Bonds broken and formed, calculated (isolated molecules, 298.15 K, bond dissociation enthalpies in kcal/mol, ±0.5 kcal/mol)

O=C(O)NCl + F -> O=C(O)N(F)Cl + [H][H]
Broken: N-H in O=C(O)NCl 96.6, F-H in F 136.3
Formed: N-F in O=C(O)N(F)Cl 56.7, H-H in [H][H] 104.1
ΔH = 232.9 - 160.8 = 72.1 kcal/mol

O=C(O)Nc1ccco1 + C -> CO + O=CNc1ccco1
Broken: O-C in O=C(O)Nc1ccco1 109.8, C-H in C 104.7
Formed: O-C in CO 91.8, C-H in O=CNc1ccco1 95.1
ΔH = 214.5 - 186.9 = 27.6 kcal/mol

C=CCC(O)C(=O)CO + [H][H] -> C=CCCO + O=CCO
Broken: C-C in C=CCC(O)C(=O)CO 82.8, H-H in [H][H] 104.1
Formed: C-H in C=CCCO 94.8, C-H in O=CCO 91.5
ΔH = 186.9 - 186.3 = 0.6 kcal/mol